Computed vibrations (isolated molecules, harmonic)

C/N=C(/CP(C)C)C1CCC1, C9H18NP:

Frequencies (harmonic, cm-1): 22, 42, 67, 81, 102, 156, 174, 186, 200, 217, 231, 274, 281, 313, 341, 457, 529, 580, 644, 689, 728, 743, 758, 795, 809, 840, 885, 908, 922, 945, 947, 966, 968, 1023, 1037, 1056, 1092, 1129, 1133, 1183, 1209, 1214, 1254, 1261, 1266, 1280, 1284, 1306, 1316, 1331, 1364, 1432, 1453, 1462, 1466, 1475, 1478, 1481, 1490, 1493, 1516, 1518, 1686, 3014, 3024, 3028, 3038, 3047, 3064, 3066, 3071, 3080, 3101, 3113, 3116, 3118, 3126, 3126, 3127, 3131, 3138
Zero-point energy: 6.944 eV
Entropy at 298.15 K (vibrations below 60 cm^-1 counted as 60): 491.0 J/(mol K)
Rotational constants (GHz): 1.202, 0.690, 0.531

C/N=C(\CP(C)C)C1CCC1, C9H18NP:

Frequencies (harmonic, cm-1): 35, 39, 74, 95, 116, 141, 166, 196, 212, 231, 243, 260, 279, 328, 360, 427, 521, 594, 673, 699, 725, 741, 760, 793, 819, 837, 883, 894, 920, 938, 942, 962, 967, 1003, 1040, 1079, 1093, 1117, 1146, 1160, 1203, 1210, 1235, 1254, 1257, 1264, 1278, 1282, 1316, 1330, 1398, 1433, 1461, 1468, 1470, 1476, 1483, 1484, 1493, 1496, 1519, 1521, 1705, 3008, 3019, 3023, 3023, 3052, 3057, 3066, 3075, 3080, 3084, 3109, 3111, 3114, 3125, 3126, 3126, 3128, 3143
Zero-point energy: 6.944 eV
Entropy at 298.15 K (vibrations below 60 cm^-1 counted as 60): 487.9 J/(mol K)
Rotational constants (GHz): 1.394, 0.570, 0.474

C[P@](CF)c1c(NO)c(Br)nc(NCN)c1NCN, C9H17BrFN6OP:

Frequencies (harmonic, cm-1): 31, 45, 46, 59, 68, 83, 93, 110, 127, 138, 147, 169, 177, 187, 199, 211, 229, 236, 264, 283, 294, 300, 309, 346, 370, 388, 441, 457, 462, 523, 539, 558, 580, 646, 672, 696, 699, 724, 753, 767, 787, 794, 828, 833, 861, 888, 892, 918, 951, 954, 976, 1024, 1045, 1066, 1074, 1093, 1131, 1148, 1227, 1238, 1242, 1281, 1293, 1320, 1333, 1338, 1351, 1375, 1400, 1410, 1413, 1438, 1466, 1470, 1472, 1478, 1481, 1501, 1518, 1527, 1558, 1599, 1643, 1648, 1666, 3018, 3040, 3072, 3073, 3074, 3123, 3127, 3152, 3157, 3423, 3481, 3494, 3509, 3522, 3586, 3597, 3688
Zero-point energy: 7.781 eV
Entropy at 298.15 K (vibrations below 60 cm^-1 counted as 60): 646.7 J/(mol K)
Rotational constants (GHz): 0.263, 0.239, 0.138

NC(=O)Cc1c(S)nnc2cc3c(cc12)CCC[C@H](B(O)O)O3, C14H16BN3O4S:

Frequencies (harmonic, cm-1): 27, 36, 48, 56, 60, 80, 87, 112, 133, 160, 197, 203, 221, 249, 272, 282, 286, 317, 325, 336, 353, 385, 413, 426, 439, 447, 458, 488, 497, 523, 546, 553, 578, 582, 604, 634, 643, 648, 679, 713, 720, 748, 771, 794, 815, 843, 862, 877, 892, 898, 909, 912, 920, 942, 972, 990, 1022, 1053, 1058, 1072, 1082, 1096, 1111, 1120, 1170, 1171, 1185, 1204, 1235, 1260, 1270, 1284, 1287, 1299, 1312, 1348, 1369, 1378, 1382, 1399, 1408, 1421, 1424, 1460, 1473, 1478, 1488, 1494, 1495, 1522, 1570, 1601, 1640, 1670, 1767, 2712, 3000, 3027, 3029, 3033, 3070, 3079, 3086, 3094, 3134, 3190, 3212, 3573, 3716, 3806, 3855
Zero-point energy: 8.162 eV
Entropy at 298.15 K (vibrations below 60 cm^-1 counted as 60): 627.5 J/(mol K)
Rotational constants (GHz): 0.478, 0.124, 0.105

C#CC1(N(C)[C@H]2CC[C@](/C=N/O)(OCO)[C@H](C(F)(F)F)C2)CC1, C15H21F3N2O3:

Frequencies (harmonic, cm-1): 25, 37, 50, 63, 81, 89, 106, 109, 127, 140, 156, 167, 191, 195, 212, 222, 248, 253, 278, 288, 305, 322, 335, 356, 360, 374, 421, 421, 430, 432, 469, 486, 498, 528, 545, 554, 568, 592, 608, 618, 645, 660, 673, 706, 736, 778, 789, 818, 869, 887, 910, 943, 945, 959, 962, 978, 981, 1002, 1013, 1043, 1054, 1063, 1073, 1086, 1090, 1093, 1108, 1123, 1142, 1148, 1155, 1180, 1188, 1202, 1208, 1229, 1242, 1271, 1276, 1291, 1305, 1310, 1311, 1323, 1330, 1349, 1371, 1382, 1397, 1405, 1418, 1424, 1442, 1454, 1456, 1458, 1493, 1498, 1506, 1508, 1514, 1515, 1530, 1702, 2160, 2964, 2974, 3031, 3058, 3059, 3085, 3095, 3099, 3105, 3109, 3112, 3124, 3143, 3146, 3151, 3155, 3246, 3257, 3460, 3837, 3841
Zero-point energy: 9.695 eV
Entropy at 298.15 K (vibrations below 60 cm^-1 counted as 60): 656.2 J/(mol K)
Rotational constants (GHz): 0.398, 0.195, 0.164

C#CC1(N(C)[C@H]2CC[C@](/C=N\O)(OCO)[C@@H](C(F)(F)F)C2)CC1, C15H21F3N2O3:

Frequencies (harmonic, cm-1): 25, 41, 47, 54, 65, 97, 107, 125, 131, 149, 157, 179, 208, 212, 222, 234, 240, 248, 253, 273, 288, 310, 317, 350, 360, 391, 413, 436, 464, 469, 490, 517, 539, 547, 569, 581, 600, 605, 618, 630, 650, 674, 695, 707, 722, 788, 809, 817, 845, 882, 887, 909, 921, 943, 955, 963, 983, 994, 1011, 1031, 1044, 1058, 1084, 1088, 1089, 1107, 1125, 1132, 1144, 1156, 1164, 1172, 1183, 1199, 1213, 1226, 1254, 1280, 1286, 1300, 1301, 1306, 1327, 1331, 1337, 1360, 1367, 1382, 1390, 1392, 1411, 1412, 1427, 1455, 1458, 1465, 1495, 1497, 1498, 1502, 1514, 1527, 1544, 1714, 2159, 2992, 3022, 3030, 3046, 3051, 3053, 3064, 3085, 3092, 3098, 3101, 3126, 3132, 3151, 3156, 3171, 3246, 3257, 3458, 3756, 3826
Zero-point energy: 9.704 eV
Entropy at 298.15 K (vibrations below 60 cm^-1 counted as 60): 653.0 J/(mol K)
Rotational constants (GHz): 0.455, 0.168, 0.145